# Computed bond lengths and angles of OB(O)[C@H]1CCC=C1C1CCC1 (isolated molecules, atoms numbered as in the SMILES, hydrogens last)

bond: length (Å)
- O1-B2: 1.366
- B2-O3: 1.362
- B2-C4: 1.583
- C4-C5: 1.554
- C5-C6: 1.539
- C6-C7: 1.507
- C7=C8: 1.341
- C8-C9: 1.487
- C9-C10: 1.552
- C10-C11: 1.543
- C11-C12: 1.543
- C8-C4: 1.513
- C12-C9: 1.552

angle: value (degrees)
- O1-B2-O3: 118.3
- O1-B2-C4: 122.1
- O3-B2-C4: 119.5
- B2-C4-C5: 109.9
- B2-C4-C8: 111.4
- C5-C4-C8: 101.9
- C4-C5-C6: 104.9
- C5-C6-C7: 102.4
- C6-C7-C8: 112.2
- C7-C8-C9: 126.3
- C7-C8-C4: 110.9
- C9-C8-C4: 122.7
- C8-C9-C10: 119.1
- C8-C9-C12: 120.4